**Conformers, computed (gas phase, atoms numbered as in the SMILES, hydrogens last, machine-learned potential, ±0.4 kJ/mol)**

**OC[C@@H]1CCc2ccc(B(O)O)cc2N1**

conformer: shape | ΔE (kJ/mol)
1: H16-O1-C2-C3 -170°; O1-C2-C3-C4 179°; C8-C9-B10-O11 -1°; C9-B10-O11-H26 180°; C9-B10-O12-H27 180° | 0.00
2: H16-O1-C2-C3 -92°; O1-C2-C3-C4 175°; C8-C9-B10-O11 179°; C9-B10-O11-H26 180°; C9-B10-O12-H27 -180° | 2.78
3: H16-O1-C2-C3 -168°; O1-C2-C3-C4 -175°; C8-C9-B10-O11 2°; C9-B10-O11-H26 -180°; C9-B10-O12-H27 -179° | 3.97
4: H16-O1-C2-C3 71°; O1-C2-C3-C4 -177°; C8-C9-B10-O11 2°; C9-B10-O11-H26 180°; C9-B10-O12-H27 180° | 6.65
5: H16-O1-C2-C3 170°; O1-C2-C3-C4 65°; C8-C9-B10-O11 -152°; C9-B10-O11-H26 5°; C9-B10-O12-H27 5° | 16.74

**Nc1ccc(C(=O)O)s1**

1: H10-N1-C2-C3 -25°; C4-C5-C6-O7 179°; C5-C6-O8-H14 180° | 0.00
2: H10-N1-C2-C3 153°; C4-C5-C6-O7 0°; C5-C6-O8-H14 -180° | 0.85
3: H10-N1-C2-C3 152°; C4-C5-C6-O7 -178°; C5-C6-O8-H14 1° | 22.33
4: H10-N1-C2-C3 20°; C4-C5-C6-O7 -2°; C5-C6-O8-H14 -2° | 27.04

**CC[C@@H](C)CCOC(C)=O**

1: C1-C2-C3-C4 174°; C2-C3-C5-C6 -178°; C3-C5-C6-O7 -58°; C5-C6-O7-C8 178°; C6-O7-C8-C9 -179° | 0.00
2: C1-C2-C3-C4 -70°; C2-C3-C5-C6 57°; C3-C5-C6-O7 175°; C5-C6-O7-C8 83°; C6-O7-C8-C9 -179° | 0.15
3: C1-C2-C3-C4 174°; C2-C3-C5-C6 -179°; C3-C5-C6-O7 -54°; C5-C6-O7-C8 -81°; C6-O7-C8-C9 178° | 0.23
4: C1-C2-C3-C4 58°; C2-C3-C5-C6 59°; C3-C5-C6-O7 53°; C5-C6-O7-C8 81°; C6-O7-C8-C9 -178° | 0.57
5: C1-C2-C3-C4 62°; C2-C3-C5-C6 172°; C3-C5-C6-O7 -172°; C5-C6-O7-C8 -84°; C6-O7-C8-C9 179° | 1.15